Reaction thermochemistry, calculated (gas phase, 298.15 K, from a machine-learned potential, ±0.7 kcal/mol):

reaction	type	heat of reaction (kcal/mol)	Gibbs energy of reaction (kcal/mol)
COc1cccc2cc(C=O)[nH]c12 + C#N (hydrogen cyanide) → COc1cccc2cc(C(O)C#N)[nH]c12	addition of hydrogen cyanide to the carbonyl group	-6.7	4.1
COc1cccc2cc(C=O)[nH]c12 + C (methane) → C=O (formaldehyde) + COc1cccc2cc(C)[nH]c12	exchange of groups with methane	14.2	12.4
CN(CS)C(=O)CC(=O)O + O (water) → CNCS + O=C(O)CC(=O)O (malonic acid)	hydrolysis of the C(=O)-N bond	8.0	6.2
CN(CS)C(=O)CC(=O)O → CC(=O)N(C)CS + O=C=O (carbon dioxide)	loss of carbon dioxide	-7.9	-19.1
CC(=O)NC1CCCC1C(C)C + C (methane) → CC(=O)NC1CCCC1C + CCC (propane)	exchange of groups with methane	3.9	1.3
CC(=O)NC1CCCC1C(C)C + O (water) → CC(=O)O (acetic acid) + CC(C)C1CCCC1N	hydrolysis of the C(=O)-N bond	5.8	4.7